Bond dissociation enthalpies of CN(C)c1ccc2ccc(C#N)cc2n1 (calculated, isolated molecules, 298.15 K, ±3 kJ/mol)

| bond | radicals formed | bond dissociation enthalpy (kJ/mol) |
| --- | --- | --- |
| C-N | [CH3] (methyl radical) + C[N]c1ccc2ccc(C#N)cc2n1 | 317.7 |
| C-N | C[N]C + N#Cc1ccc2cc[c]nc2c1 | 408.2 |
| C-C | CN(C)c1ccc2cc[c]cc2n1 + [C]#N | 560.4 |
| C-H | [CH2]N(C)c1ccc2ccc(C#N)cc2n1 + [H] (hydrogen atom) | 379.1 |
| C-H | CN(C)c1[c]cc2ccc(C#N)cc2n1 + [H] (hydrogen atom) | 462.8 |
| C-H | CN(C)c1c[c]c2ccc(C#N)cc2n1 + [H] (hydrogen atom) | 471.0 |
| C-H | CN(C)c1ccc2[c]cc(C#N)cc2n1 + [H] (hydrogen atom) | 473.1 |
| C-H | CN(C)c1ccc2c[c]c(C#N)cc2n1 + [H] (hydrogen atom) | 481.4 |
| C-H | CN(C)c1ccc2ccc(C#N)[c]c2n1 + [H] (hydrogen atom) | 486.8 |